Computed geometry and vibrations (isolated molecules, Å, at the energy minimum)

**C=C[C@H](S/C=C/c1ccc(F)cc1)C(C)=O, C13H13FOS**

Harmonic vibrations (cm^-1): 16, 29, 44, 56, 73, 88, 117, 130, 158, 190, 202, 225, 256, 280, 372, 380, 398, 413, 422, 454, 518, 529, 562, 586, 644, 646, 718, 756, 781, 816, 828, 850, 862, 876, 889, 942, 953, 954, 975, 981, 986, 1013, 1032, 1048, 1115, 1162, 1178, 1180, 1223, 1229, 1268, 1276, 1313, 1320, 1324, 1329, 1345, 1395, 1443, 1464, 1472, 1488, 1550, 1630, 1656, 1658, 1689, 1763, 3043, 3076, 3119, 3145, 3152, 3165, 3174, 3182, 3187, 3195, 3216, 3217, 3241
Zero-point energy: 590 kJ/mol
Entropy at 298.15 K (vibrations below 60 cm^-1 counted as 60): 550.1 J/(mol K)
Rotational constants (GHz): 0.998, 0.183, 0.176

29
C=C[C@H](S/C=C/c1ccc(F)cc1)C(C)=O
C -0.9384 3.8098 -1.5316
C -0.6224 2.8339 -0.6831
C 0.6731 2.7859 0.0512
S 1.7540 1.4084 -0.5028
C 0.7279 0.0347 -0.1570
C 0.7317 -1.0566 -0.9345
C 0.0016 -2.2977 -0.6633
C -0.8280 -2.4666 0.4529
C -1.5083 -3.6555 0.6645
C -1.3508 -4.6852 -0.2487
F -2.0048 -5.8400 -0.0409
C -0.5438 -4.5624 -1.3622
C 0.1279 -3.3615 -1.5605
C 0.5184 2.6143 1.5556
C 1.5997 3.2138 2.4108
O -0.4210 2.0036 2.0182
H -1.8865 3.8151 -2.0486
H -0.2566 4.6258 -1.7331
H -1.3138 2.0254 -0.4852
H 1.2740 3.6714 -0.1604
H 0.1462 0.0976 0.7542
H 1.3237 -1.0453 -1.8433
H -0.9490 -1.6648 1.1677
H -2.1504 -3.7949 1.5214
H -0.4484 -5.3886 -2.0507
H 0.7643 -3.2476 -2.4280
H 2.5812 2.9904 1.9958
H 1.5212 2.8382 3.4260
H 1.4774 4.2983 2.4157

**C=C[C@H](S/C=C/c1ccc(F)cc1)[C@H]1CO1, C13H13FOS**

Harmonic vibrations (cm^-1): 19, 31, 38, 64, 79, 98, 112, 166, 203, 220, 231, 250, 302, 368, 375, 390, 413, 421, 451, 515, 533, 577, 645, 690, 718, 755, 779, 809, 817, 827, 851, 861, 882, 895, 935, 942, 954, 970, 975, 978, 1019, 1032, 1066, 1105, 1114, 1164, 1177, 1178, 1187, 1222, 1234, 1268, 1272, 1276, 1311, 1319, 1322, 1326, 1343, 1422, 1442, 1464, 1526, 1550, 1628, 1655, 1656, 1687, 3058, 3119, 3141, 3145, 3152, 3175, 3182, 3182, 3194, 3216, 3216, 3218, 3239
Zero-point energy: 594 kJ/mol
Entropy at 298.15 K (vibrations below 60 cm^-1 counted as 60): 533.2 J/(mol K)
Rotational constants (GHz): 0.971, 0.190, 0.177

29
C=C[C@H](S/C=C/c1ccc(F)cc1)[C@H]1CO1
C -1.4820 -3.8408 -0.5232
C -1.4126 -2.5256 -0.3239
C -2.2991 -1.5387 -1.0123
S -1.3352 -0.4345 -2.1075
C -0.2842 0.3459 -0.9466
C 0.9783 0.6725 -1.2567
C 1.8936 1.4273 -0.3977
C 3.2489 1.4778 -0.7367
C 4.1705 2.1525 0.0548
C 3.7165 2.7836 1.1964
F 4.5954 3.4421 1.9707
C 2.3815 2.7695 1.5644
C 1.4753 2.0939 0.7609
C -3.1651 -0.7308 -0.0756
C -3.6155 -1.2520 1.2141
O -2.5602 -0.2846 1.1407
H -0.8097 -4.5183 -0.0177
H -2.2040 -4.2714 -1.2045
H -0.6803 -2.1127 0.3588
H -2.9587 -2.0599 -1.7103
H -0.7278 0.5986 0.0078
H 1.3781 0.3490 -2.2117
H 3.5879 0.9752 -1.6328
H 5.2186 2.1929 -0.2013
H 2.0680 3.2888 2.4576
H 0.4300 2.0977 1.0362
H -3.7703 0.0244 -0.5649
H -4.5386 -0.8821 1.6399
H -3.2996 -2.2404 1.5211

**C=C[C@H](S/C=C/c1ccc(F)cc1)[C@@H]1CO1, C13H13FOS**

Harmonic vibrations (cm^-1): 20, 32, 42, 64, 97, 114, 129, 170, 193, 230, 240, 268, 284, 370, 385, 406, 422, 443, 489, 511, 535, 540, 645, 663, 719, 772, 781, 816, 823, 827, 851, 860, 874, 884, 929, 954, 958, 975, 978, 994, 1032, 1035, 1063, 1101, 1113, 1126, 1162, 1178, 1181, 1217, 1242, 1264, 1270, 1294, 1307, 1315, 1319, 1321, 1342, 1434, 1442, 1446, 1531, 1550, 1629, 1655, 1657, 1688, 3029, 3114, 3145, 3147, 3153, 3162, 3165, 3183, 3191, 3211, 3215, 3217, 3242
Zero-point energy: 594 kJ/mol
Entropy at 298.15 K (vibrations below 60 cm^-1 counted as 60): 527.5 J/(mol K)
Rotational constants (GHz): 0.954, 0.192, 0.189

29
C=C[C@H](S/C=C/c1ccc(F)cc1)[C@@H]1CO1
C -1.4352 -1.2729 3.1552
C -1.6261 -2.2001 2.2196
C -0.5678 -2.8199 1.3491
S 1.0618 -2.0222 1.3967
C 0.6976 -0.4914 0.6328
C 1.5704 0.1169 -0.1822
C 1.4013 1.4521 -0.7607
C 2.2105 1.8289 -1.8367
C 2.0774 3.0714 -2.4438
C 1.1222 3.9416 -1.9547
F 0.9863 5.1485 -2.5275
C 0.3085 3.6156 -0.8828
C 0.4573 2.3715 -0.2875
C -1.0046 -2.9746 -0.0912
C -1.9513 -2.0606 -0.7209
O -2.3568 -3.3745 -0.3127
H -0.4545 -0.8639 3.3571
H -2.2642 -0.9184 3.7500
H -2.6204 -2.5964 2.0462
H -0.3546 -3.8235 1.7311
H -0.2442 -0.0327 0.9094
H 2.4753 -0.4130 -0.4591
H 2.9521 1.1341 -2.2078
H 2.6979 3.3667 -3.2765
H -0.4125 4.3338 -0.5217
H -0.1560 2.1239 0.5675
H -0.2818 -3.4777 -0.7235
H -2.3777 -1.2558 -0.1346
H -1.9110 -1.9072 -1.7908

**C=C[C@H](S/C=C\c1ccc(F)cc1)[C@H]1CO1, C13H13FOS**

Harmonic vibrations (cm^-1): 15, 27, 58, 62, 87, 104, 143, 149, 185, 227, 246, 288, 303, 389, 404, 419, 423, 452, 467, 538, 540, 622, 637, 671, 698, 706, 752, 798, 824, 826, 846, 851, 875, 877, 936, 948, 953, 961, 974, 1004, 1022, 1032, 1051, 1100, 1120, 1157, 1170, 1181, 1199, 1203, 1212, 1242, 1270, 1289, 1297, 1324, 1327, 1340, 1395, 1441, 1457, 1459, 1537, 1549, 1626, 1648, 1656, 1685, 3054, 3115, 3134, 3151, 3154, 3167, 3172, 3183, 3206, 3212, 3216, 3220, 3247
Zero-point energy: 595 kJ/mol
Entropy at 298.15 K (vibrations below 60 cm^-1 counted as 60): 527.6 J/(mol K)
Rotational constants (GHz): 1.157, 0.185, 0.177

29
C=C[C@H](S/C=C\c1ccc(F)cc1)[C@H]1CO1
C -1.7724 1.6228 -3.5072
C -0.9130 0.6315 -3.2758
C 0.3558 0.7690 -2.4914
S 0.4715 -0.4872 -1.1690
C -0.9887 -0.1281 -0.2800
C -1.2853 -0.4839 0.9819
C -0.4886 -1.2292 1.9548
C 0.5870 -2.0590 1.6151
C 1.3120 -2.7303 2.5926
C 0.9510 -2.5717 3.9169
F 1.6494 -3.2192 4.8642
C -0.1151 -1.7766 4.2980
C -0.8294 -1.1160 3.3097
C 0.5840 2.1365 -1.9139
C 1.9227 2.7083 -1.8499
O 0.9851 3.1457 -2.8428
H -1.5963 2.6279 -3.1503
H -2.6652 1.4507 -4.0900
H -1.1101 -0.3602 -3.6653
H 1.2035 0.5172 -3.1333
H -1.7253 0.4254 -0.8492
H -2.2520 -0.1511 1.3417
H 0.8547 -2.2123 0.5807
H 2.1399 -3.3745 2.3364
H -0.3716 -1.6853 5.3427
H -1.6673 -0.4919 3.5905
H -0.1498 2.4663 -1.1852
H 2.7574 2.1344 -2.2329
H 2.1559 3.4408 -1.0892

**C=C[C@H](S/C=C\c1ccc(F)cc1)[C@@H]1CO1, C13H13FOS**

Harmonic vibrations (cm^-1): 16, 30, 59, 71, 97, 108, 152, 156, 207, 221, 238, 305, 316, 378, 409, 424, 438, 465, 486, 536, 581, 622, 636, 664, 698, 706, 747, 770, 819, 827, 839, 850, 877, 895, 932, 949, 955, 959, 974, 999, 1023, 1032, 1054, 1100, 1117, 1130, 1173, 1179, 1180, 1197, 1232, 1244, 1267, 1293, 1322, 1325, 1336, 1341, 1389, 1435, 1439, 1457, 1527, 1548, 1627, 1648, 1657, 1682, 3038, 3113, 3119, 3152, 3158, 3168, 3184, 3194, 3200, 3216, 3218, 3218, 3246
Zero-point energy: 596 kJ/mol
Entropy at 298.15 K (vibrations below 60 cm^-1 counted as 60): 521.4 J/(mol K)
Rotational constants (GHz): 1.172, 0.206, 0.203

29
C=C[C@H](S/C=C\c1ccc(F)cc1)[C@@H]1CO1
C 3.7605 1.5448 1.1506
C 2.8743 2.1026 0.3253
C 2.2195 1.4029 -0.8279
S 0.4193 1.2626 -0.5700
C 0.3549 0.3520 0.9205
C -0.6972 -0.3423 1.3828
C -2.0100 -0.5360 0.7650
C -2.5952 0.3870 -0.1094
C -3.8323 0.1391 -0.6936
C -4.4858 -1.0397 -0.3901
F -5.6793 -1.2872 -0.9564
C -3.9575 -1.9687 0.4887
C -2.7235 -1.7040 1.0644
C 2.9130 0.1186 -1.2130
C 2.2282 -1.0749 -1.7005
O 2.7371 -1.0110 -0.3615
H 4.1856 2.1150 1.9637
H 4.0767 0.5168 1.0401
H 2.5601 3.1276 0.4818
H 2.2597 2.0631 -1.6996
H 1.2721 0.3719 1.4925
H -0.5390 -0.8667 2.3179
H -2.1029 1.3252 -0.3186
H -4.2909 0.8482 -1.3662
H -4.5059 -2.8721 0.7093
H -2.2947 -2.4206 1.7522
H 3.9433 0.2710 -1.5231
H 1.1488 -1.0707 -1.7724
H 2.7610 -1.7547 -2.3524

**C=C[C@H](S/C=C/c1ccc(N)cc1)C(C)C, C14H19NS**

Harmonic vibrations (cm^-1): 12, 27, 38, 56, 65, 95, 117, 147, 186, 203, 222, 245, 256, 268, 277, 285, 347, 366, 367, 381, 414, 426, 446, 513, 532, 546, 622, 652, 673, 726, 784, 796, 813, 825, 843, 850, 854, 883, 929, 935, 936, 948, 968, 975, 977, 1007, 1022, 1031, 1067, 1090, 1135, 1146, 1190, 1198, 1218, 1226, 1238, 1267, 1303, 1309, 1316, 1323, 1343, 1356, 1360, 1379, 1408, 1426, 1462, 1467, 1493, 1500, 1511, 1517, 1556, 1621, 1653, 1655, 1672, 1680, 3032, 3032, 3037, 3051, 3107, 3110, 3114, 3119, 3139, 3146, 3160, 3164, 3167, 3169, 3183, 3190, 3234, 3567, 3670
Zero-point energy: 780 kJ/mol
Entropy at 298.15 K (vibrations below 60 cm^-1 counted as 60): 566.1 J/(mol K)
Rotational constants (GHz): 1.366, 0.159, 0.148

35
C=C[C@H](S/C=C/c1ccc(N)cc1)C(C)C
C -0.5549 -1.9764 2.3004
C -1.1987 -0.8136 2.4104
C -2.0873 -0.2562 1.3481
S -1.3781 1.3010 0.6956
C 0.0609 0.6822 -0.0769
C 0.5743 1.2415 -1.1827
C 1.8337 0.8739 -1.8298
C 2.6718 -0.1486 -1.3675
C 3.8526 -0.4609 -2.0179
C 4.2474 0.2425 -3.1607
N 5.4739 -0.0264 -3.7717
C 3.4227 1.2633 -3.6302
C 2.2386 1.5669 -2.9733
C -3.5261 0.0282 1.8111
C -3.6058 1.0117 2.9739
C -4.2238 -1.2794 2.1676
H -0.6656 -2.5957 1.4192
H 0.0915 -2.3386 3.0868
H -1.0617 -0.2025 3.2950
H -2.1315 -0.9551 0.5101
H 0.5504 -0.1360 0.4380
H 0.0251 2.0522 -1.6500
H 2.4038 -0.7087 -0.4819
H 4.4869 -1.2495 -1.6332
H 5.5225 0.2483 -4.7383
H 5.8045 -0.9680 -3.6427
H 3.7142 1.8265 -4.5075
H 1.6132 2.3642 -3.3541
H -4.0389 0.4713 0.9530
H -4.6485 1.2410 3.1915
H -3.0921 1.9472 2.7559
H -3.1683 0.5854 3.8774
H -4.1958 -1.9846 1.3366
H -5.2672 -1.0958 2.4225
H -3.7436 -1.7514 3.0252